## Calculated deprotonation enthalpies (isolated molecules, 298.15 K, machine-learned potential, ±2 kJ/mol)

### CC(=O)c1cccc(C=CCN(C)C)c1

ion formed	atom	deprotonation enthalpy (kJ/mol)
[CH2-]C(=O)c1cccc(C=CCN(C)C)c1	C	1511.0

### NCCCC[N+](=O)[O-]

ion formed	atom	deprotonation enthalpy (kJ/mol)
NCCC[CH-][N+](=O)[O-]	C	1468.4
[NH-]CCCC[N+](=O)[O-]	N	1615.4

### C=CC(C#CC)NC=CN

ion formed	atom	deprotonation enthalpy (kJ/mol)
C=CC(C#CC)[N-]C=CN	N	1543.6
C=CC(C#CC)NC=C[NH-]	N	1564.0